Calculated bonds broken and formed (gas phase, 298.15 K, bond dissociation enthalpies in kcal/mol, machine-learned potential, ±0.5 kcal/mol)

CNc1cccc(S)c1 + [H][H] (hydrogen) → Nc1cccc(S)c1 + C (methane): ΔH -19.3 kcal/mol
  broken: N-C in CNc1cccc(S)c1 72.6, H-H in [H][H] (hydrogen) 104.1
  formed: N-H in Nc1cccc(S)c1 91.3, C-H in C (methane) 104.7